Calculated conformers of CC(=O)/C=C\[C@@H](O)CCl (isolated molecules, atoms numbered as in the SMILES, hydrogens last, ±0.004 eV)

conformer  shape                                                                                                    ΔE (eV)
1          C1-C2-C4-C5 162°; C4-C5-C6-O7 70°; C5-C6-O7-H16 -71°; C5-C6-C8-Cl9 61°; hydrogen bond O7-H···O3 1.94 Å   0.000
2          C1-C2-C4-C5 -168°; C4-C5-C6-O7 158°; C5-C6-O7-H16 175°; C5-C6-C8-Cl9 -177°                               0.008
3          C1-C2-C4-C5 -175°; C4-C5-C6-O7 -47°; C5-C6-O7-H16 59°; C5-C6-C8-Cl9 59°; hydrogen bond O7-H···O3 1.79 Å  0.035
4          C1-C2-C4-C5 163°; C4-C5-C6-O7 71°; C5-C6-O7-H16 -70°; C5-C6-C8-Cl9 -59°; hydrogen bond O7-H···O3 1.96 Å  0.062